Geometry and vibrations (calculated, isolated molecules, Å, at the energy minimum)

c1ccc(COCc2ccccc2)cc1, C14H14O

29
c1ccc(COCc2ccccc2)cc1
C 2.033 3.032 -1.600
C 1.791 3.403 -0.279
C 0.754 2.812 0.431
C -0.050 1.841 -0.168
C -1.173 1.207 0.611
O -0.758 0.686 1.864
C 0.214 -0.342 1.750
C -0.282 -1.543 0.987
C -1.480 -2.160 1.353
C -1.944 -3.264 0.652
C -1.213 -3.771 -0.420
C -0.019 -3.163 -0.789
C 0.439 -2.049 -0.090
C 0.204 1.468 -1.484
C 1.238 2.066 -2.202
H 2.838 3.495 -2.154
H 2.409 4.153 0.194
H 0.566 3.091 1.459
H -1.643 0.425 0.006
H -1.931 1.950 0.856
H 1.123 0.041 1.277
H 0.451 -0.615 2.777
H -2.048 -1.758 2.181
H -2.875 -3.734 0.939
H -1.575 -4.631 -0.965
H 0.551 -3.548 -1.624
H 1.360 -1.564 -0.387
H -0.406 0.703 -1.947
H 1.424 1.771 -3.226

Frequencies (harmonic, cm-1): 22, 28, 34, 74, 106, 201, 226, 297, 354, 387, 410, 410, 433, 476, 486, 609, 625, 627, 627, 711, 711, 753, 758, 827, 830, 863, 865, 923, 928, 952, 991, 991, 992, 1007, 1008, 1018, 1018, 1045, 1048, 1051, 1102, 1109, 1128, 1173, 1173, 1196, 1196, 1235, 1238, 1271, 1300, 1331, 1339, 1355, 1360, 1394, 1410, 1487, 1490, 1501, 1504, 1532, 1533, 1634, 1635, 1654, 1654, 3020, 3024, 3094, 3096, 3170, 3170, 3178, 3178, 3186, 3186, 3196, 3196, 3206, 3206
Zero-point energy: 639 kJ/mol
Entropy at 298.15 K (vibrations below 60 cm^-1 counted as 60): 461.7 J/(mol K)
Rotational constants (GHz): 1.275, 0.358, 0.309

c1ccc(OCOCC2CC2)cc1, C11H14O2

27
c1ccc(OCOCC2CC2)cc1
C 0.174 2.333 -3.503
C 1.256 1.643 -2.975
C 1.225 1.143 -1.675
C 0.093 1.358 -0.895
O -0.044 0.934 0.400
C 1.092 0.398 1.039
O 1.448 -0.863 0.572
C 0.427 -1.853 0.705
C 0.010 -2.111 2.121
C -1.135 -1.333 2.712
C -1.320 -2.776 2.343
C -1.002 2.044 -1.418
C -0.959 2.527 -2.716
H 0.208 2.713 -4.513
H 2.137 1.478 -3.579
H 2.060 0.575 -1.295
H 1.959 1.036 0.874
H 0.821 0.375 2.093
H 0.861 -2.747 0.263
H -0.446 -1.565 0.112
H 0.810 -2.393 2.792
H -1.600 -0.590 2.080
H -1.088 -1.082 3.760
H -1.915 -2.998 1.469
H -1.392 -3.500 3.138
H -1.869 2.193 -0.790
H -1.810 3.062 -3.113

Frequencies (harmonic, cm-1): 28, 47, 57, 98, 138, 189, 254, 273, 327, 362, 411, 420, 510, 519, 546, 616, 660, 703, 767, 783, 796, 821, 838, 850, 907, 918, 933, 976, 980, 997, 1016, 1040, 1044, 1054, 1070, 1087, 1103, 1130, 1140, 1170, 1187, 1196, 1205, 1208, 1227, 1260, 1309, 1326, 1347, 1359, 1379, 1434, 1452, 1476, 1492, 1503, 1519, 1524, 1535, 1638, 1652, 3028, 3065, 3109, 3125, 3142, 3147, 3168, 3183, 3190, 3203, 3212, 3227, 3230, 3242
Zero-point energy: 605 kJ/mol
Entropy at 298.15 K (vibrations below 60 cm^-1 counted as 60): 452.7 J/(mol K)
Rotational constants (GHz): 1.985, 0.395, 0.366